**Heats of reaction (calculated, isolated molecules, 298.15 K, ±0.019 to 0.06 eV)**

reaction: reaction enthalpy (eV) | Gibbs energy of reaction (eV)
FC(F)(F)C1CCC(S)C1 + C ⇌ CC1CCC(S)C1 + FC(F)F: 0.454 | 0.365
FC(F)(F)C1CCC(S)C1 + ClCl ⇌ FC(F)(F)C1CCC(S)C1Cl + Cl: -1.258 | -1.229
FC(F)(F)C1CCC(S)C1 + ClCl ⇌ FC(F)(F)C1CC(S)CC1Cl + Cl: -1.232 | -1.211
CC(=O)Nc1c[nH]c(C(C)C)n1 + O ⇌ CC(=O)O + CC(C)c1nc(N)c[nH]1: 0.260 | 0.187
CC(=O)Nc1c[nH]c(C(C)C)n1 + ClCl ⇌ CC(=O)Nc1c[nH]c(C(C)(C)Cl)n1 + Cl: -1.414 | -1.362
CC(=O)Nc1c[nH]c(C(C)C)n1 + O[N+](=O)[O-] ⇌ CC(=O)Nc1nc(C(C)C)[nH]c1[N+](=O)[O-] + O: -1.239 | -1.141
CC(=O)Nc1c[nH]c(C(C)C)n1 + C ⇌ CC + CCc1nc(NC(C)=O)c[nH]1: 0.188 | 0.136
C=C(C)C(C)F + ClCl ⇌ C=C(C)C(C)(F)Cl + Cl: -1.373 | -1.326
C=C(C)C(C)F + Br ⇌ CC(F)C(C)CBr: -0.709 | -0.228
C=C(C)C(C)F + BrBr ⇌ CC(F)C(C)(Br)CBr: -1.246 | -0.722
C=C(C)C(C)F + [H][H] ⇌ CC(C)C(C)F: -1.286 | -0.894
CN(C)C1CCCCC1Br + N ⇌ CN(C)C1CCCCC1N + Br: 0.128 | 0.148
CN(C)C1CCCCC1Br ⇌ CN(C)C1C=CCCC1 + Br: 0.720 | 0.229
CN(C)C1CCCCC1Br ⇌ CN(C)C1=CCCCC1 + Br: 0.560 | 0.054
CN(C)C1CCCCC1Br + Cl ⇌ CN(C)C1CCCCC1Cl + Br: 0.090 | 0.092
CN(C)CNC(=O)Cc1ccccc1 + C ⇌ CC(=O)NCN(C)C + Cc1ccccc1: 0.163 | -0.013
CN(C)CNC(=O)Cc1ccccc1 + ClCl ⇌ CN(C)CNC(=O)Cc1ccc(Cl)cc1 + Cl: -1.265 | -1.237
CN(C)CNC(=O)Cc1ccccc1 + O ⇌ CN(C)CN + O=C(O)Cc1ccccc1: 0.355 | 0.265
CN(C)CNC(=O)Cc1ccccc1 + O[N+](=O)[O-] ⇌ CN(C)CNC(=O)Cc1cccc([N+](=O)[O-])c1 + O: -1.276 | -1.199
OCN(O)c1cnoc1 + O[N+](=O)[O-] ⇌ O=[N+]([O-])c1nocc1N(O)CO + O: -0.972 | -0.885
OCN(O)c1cnoc1 + ClCl ⇌ OCN(O)c1cnoc1Cl + Cl: -1.121 | -1.095
OCN(O)c1cnoc1 ⇌ O=CN(O)c1cnoc1 + [H][H]: 0.387 | 0.003
OCN(O)c1cnoc1 + ClCl ⇌ OC(Cl)N(O)c1cnoc1 + Cl: -1.350 | -1.323
CN(CCl)C(=O)CCc1ccccc1 + ClCl ⇌ CN(CCl)C(=O)CCc1cccc(Cl)c1 + Cl: -1.276 | -1.249
CN(CCl)C(=O)CCc1ccccc1 + O[N+](=O)[O-] ⇌ CN(CCl)C(=O)CCc1ccc([N+](=O)[O-])cc1 + O: -1.344 | -1.282
CN(CCl)C(=O)CCc1ccccc1 + C ⇌ CCCc1ccccc1 + CN(C=O)CCl: 0.340 | 0.182
CN(CCl)C(=O)CCc1ccccc1 + O ⇌ CNCCl + O=C(O)CCc1ccccc1: 0.107 | 0.017
NCCNC(=O)OCF + ClCl ⇌ NCCNC(=O)OC(F)Cl + Cl: -1.263 | -1.235
NCCNC(=O)OCF + O ⇌ NCCNC(=O)O + OCF: 0.017 | -0.037
NCCNC(=O)OCF + C ⇌ CCN + CNC(=O)OCF: 0.275 | 0.147
NCCNC(=O)OCF + O ⇌ NCCN + O=C(O)OCF: 0.479 | 0.435
COc1cccc(C(=O)CN)c1 + O[N+](=O)[O-] ⇌ COc1cc(C(=O)CN)ccc1[N+](=O)[O-] + O: -1.028 | -0.975
COc1cccc(C(=O)CN)c1 + O ⇌ COc1cccc(C(O)(O)CN)c1: -0.286 | 0.257
COc1cccc(C(=O)CN)c1 + [H][H] ⇌ COc1cccc(C(O)CN)c1: -0.608 | -0.189
COc1cccc(C(=O)CN)c1 + C ⇌ COc1cccc(C)c1 + NCC=O: 0.473 | 0.345
O=C(NC1CCC2CCNCCCC21)c1cnc2ccccc2c1 + O[N+](=O)[O-] ⇌ O=C(NC1CCC2CCNCCCC21)c1cnc2ccc([N+](=O)[O-])cc2c1 + O: -1.193 | -1.132
O=C(NC1CCC2CCNCCCC21)c1cnc2ccccc2c1 + ClCl ⇌ O=C(NC1CCC2C(Cl)CNCCCC12)c1cnc2ccccc2c1 + Cl: -1.288 | -1.233
O=C(NC1CCC2CCNCCCC21)c1cnc2ccccc2c1 + ClCl ⇌ O=C(NC1CCC2CCNCCCC21)c1cnc2c(Cl)cccc2c1 + Cl: -1.115 | -1.108
O=C(NC1CCC2CCNCCCC21)c1cnc2ccccc2c1 + ClCl ⇌ O=C(NC1CCC2CCNCCCC21)c1cnc2cc(Cl)ccc2c1 + Cl: -1.201 | -1.174
CCC(O)=CS(C)(=O)=O + Cl ⇌ CCC(O)C(Cl)S(C)(=O)=O: -0.056 | 0.413
CCC(O)=CS(C)(=O)=O + O ⇌ CCC(O)C(O)S(C)(=O)=O: -0.148 | 0.352
CCC(O)=CS(C)(=O)=O + ClCl ⇌ CC(Cl)C(O)=CS(C)(=O)=O + Cl: -1.200 | -1.160
CCC(O)=CS(C)(=O)=O + O ⇌ CCC(O)(O)CS(C)(=O)=O: -0.541 | -0.024
CC(C)(C)CSCF + OO ⇌ CC(C)(C)CS(=O)CF + O: -2.049 | -1.991
CC(C)(C)CSCF + C ⇌ CC(C)(C)C + CSCF: 0.114 | 0.070
CC(C)(C)CSCF + C ⇌ CC + CC(C)CSCF: 0.198 | 0.137
CC(C)(C)CSCF + ClCl ⇌ CC(C)(CCl)CSCF + Cl: -1.282 | -1.234